Computed bonds broken and formed (gas phase, 298.15 K, bond dissociation enthalpies in kJ/mol, ±2 kJ/mol)

NCc1ccncc1S + CCl → CSc1cnccc1CN + Cl: ΔH -15 kJ/mol
  broken: S-H in NCc1ccncc1S 342, C-Cl in CCl 350
  formed: S-C in CSc1cnccc1CN 276, H-Cl in Cl 431

NCc1cnccc1C(F)(F)F + CCl → C + NC(Cl)c1cnccc1C(F)(F)F: ΔH -31 kJ/mol
  broken: H-C in NCc1cnccc1C(F)(F)F 332, C-Cl in CCl 350
  formed: H-C in C 438, C-Cl in NC(Cl)c1cnccc1C(F)(F)F 275